## Calculated vibrations of O=C(O)CSCCc1ccccc1, C10H12O2S (gas phase, harmonic)

Frequencies (harmonic, cm-1): 30, 48, 56, 61, 90, 157, 184, 220, 278, 357, 380, 411, 424, 499, 553, 564, 611, 628, 670, 702, 710, 757, 771, 809, 860, 871, 889, 921, 944, 970, 987, 1005, 1019, 1022, 1050, 1099, 1128, 1169, 1179, 1200, 1225, 1236, 1241, 1259, 1317, 1338, 1361, 1377, 1388, 1464, 1467, 1485, 1491, 1534, 1632, 1653, 1800, 3032, 3059, 3088, 3095, 3118, 3165, 3172, 3177, 3187, 3196, 3207, 3768
Zero-point energy: 127.0 kcal/mol
Entropy at 298.15 K (vibrations below 60 cm^-1 counted as 60): 473.5 J/(mol K)
Rotational constants (GHz): 1.033, 0.508, 0.436